Conformers (computed, gas phase, atoms numbered as in the SMILES, hydrogens last, from a machine-learned potential, ±0.004 eV)

C#CCCC(=N)OCSC:

{"conformer": "1", "shape": "C2-C3-C4-C5 58°; C3-C4-C5-N6 -135°; C4-C5-O7-C8 -176°; C5-O7-C8-S9 167°; O7-C8-S9-C10 -71°", "relative_energy_ev": 0.000}
{"conformer": "2", "shape": "C2-C3-C4-C5 62°; C3-C4-C5-N6 -120°; C4-C5-O7-C8 -178°; C5-O7-C8-S9 179°; O7-C8-S9-C10 70°", "relative_energy_ev": 0.019}
{"conformer": "3", "shape": "C2-C3-C4-C5 180°; C3-C4-C5-N6 120°; C4-C5-O7-C8 -180°; C5-O7-C8-S9 -178°; O7-C8-S9-C10 -69°", "relative_energy_ev": 0.023}
{"conformer": "4", "shape": "C2-C3-C4-C5 179°; C3-C4-C5-N6 -117°; C4-C5-O7-C8 -179°; C5-O7-C8-S9 -178°; O7-C8-S9-C10 -68°", "relative_energy_ev": 0.028}

C1CCC[C@H]2[C@H](CC1)CSC[C@H]1CCCN[C@H]12:

{"conformer": "1", "shape": "C11 on C12 axial; C5 on C17 equatorial", "relative_energy_ev": 0.000}
{"conformer": "2", "shape": "C11 on C12 axial; C5 on C17 equatorial", "relative_energy_ev": 0.068}
{"conformer": "3", "shape": "differs in other angles", "relative_energy_ev": 0.164}
{"conformer": "4", "shape": "differs in other angles", "relative_energy_ev": 0.198}
{"conformer": "5", "shape": "differs in other angles", "relative_energy_ev": 0.312}